# Calculated conformers (gas phase, atoms numbered as in the SMILES, hydrogens last, from a machine-learned potential, ±0.4 kJ/mol)

## C=C(C)/C=C\C=N/c1cccs1

| conformer | shape | ΔE (kJ/mol) |
| --- | --- | --- |
| 1 | C1-C2-C4-C5 -179°; C4-C5-C6-N7 167°; C6-N7-C8-C9 -45° | 0.0 |
| 2 | C1-C2-C4-C5 -179°; C4-C5-C6-N7 161°; C6-N7-C8-C9 164° | 0.5 |
| 3 | C1-C2-C4-C5 -55°; C4-C5-C6-N7 -179°; C6-N7-C8-C9 54° | 4.9 |

## C=C(C)/N=C/C=C/C(F)F

| conformer | shape | ΔE (kJ/mol) |
| --- | --- | --- |
| 1 | C1-C2-N4-C5 -54°; N4-C5-C6-C7 -180°; C6-C7-C8-F9 121° | 0.0 |
| 2 | C1-C2-N4-C5 54°; N4-C5-C6-C7 1°; C6-C7-C8-F9 -122° | 10.5 |

## C=C(C)/N=C/C=C\C(F)F

| conformer | shape | ΔE (kJ/mol) |
| --- | --- | --- |
| 1 | C1-C2-N4-C5 -55°; N4-C5-C6-C7 180°; C6-C7-C8-F9 121° | 0.0 |
| 2 | C1-C2-N4-C5 54°; N4-C5-C6-C7 19°; C6-C7-C8-F9 -104° | 5.5 |
| 3 | C1-C2-N4-C5 -57°; N4-C5-C6-C7 44°; C6-C7-C8-F9 -88° | 29.0 |